Isomers (computed, gas phase, 298.15 K, machine-learned potential, ±0.2 kcal/mol)

C14H11N

isomer,enthalpy above the lowest of these (kcal/mol)
C#C/C=C\[C@H]1C[C@@H]1c1ccc(C#N)cc1,0.0
C#C/C=C\[C@H]1C[C@H]1c1ccc(C#N)cc1,0.1
C#C/C=C/[C@H]1C[C@@H]1c1ccc(C#N)cc1,0.6
C#C/C=C/[C@H]1C[C@H]1c1ccc(C#N)cc1,0.8

C8H12F3NO

isomer,enthalpy above the lowest of these (kcal/mol)
NC[C@H]1C[C@@H]2CC[C@]12OC(F)(F)F,0.0
NC[C@H]1C[C@H]2CC[C@@]12OC(F)(F)F,1.2
NC[C@H]1C[C@H]2CC[C@]12OC(F)(F)F,43.6

C8H11NO4

isomer,enthalpy above the lowest of these (kcal/mol)
C=C[C@H](OC/C=C/[C@H]1CO1)[N+](=O)[O-],0.0
C=C[C@H](OC/C=C/[C@@H]1CO1)[N+](=O)[O-],0.1
C=C[C@H](OC/C=C\[C@@H]1CO1)[N+](=O)[O-],0.9
C=C[C@H](OC/C=C\[C@H]1CO1)[N+](=O)[O-],1.3

C6H6BrNO

isomer,enthalpy above the lowest of these (kcal/mol)
OCc1cccc(Br)n1,0.0
COc1cccc(Br)n1,1.5
COc1ccc(Br)cn1,3.6
OCc1ccc(Br)nc1,3.7
OCc1ccncc1Br,4.1
OCc1cnccc1Br,4.3
COc1ccncc1Br,10.6
COc1cnccc1Br,12.8